Isomers, calculated (gas phase, 298.15 K):

C8H12O2S (±0.2 kcal/mol)

isomer: enthalpy above the lowest of these (kcal/mol)
- C=C[C@H](O/C=C\C(C)=O)SC: 0.9
- C=C[C@H](O/C=C/C(C)=O)SC: 0.0

C19H27NO2S (±0.3 kcal/mol)

- CCOC[C@H](C)[C@H]1CC[C@@H](/C=N\[C@H]2CSc3cccc(C)c32)O1: 4.3
- CCOC[C@H](C)[C@H]1CC[C@@H](/C=N\[C@@H]2CSc3cccc(C)c32)O1: 3.7
- CCOC[C@H](C)[C@H]1CC[C@H](/C=N/[C@@H]2CSc3cccc(C)c32)O1: 0.4
- CCOC[C@H](C)[C@H]1CC[C@@H](/C=N/[C@@H]2CSc3cccc(C)c32)O1: 0.0

C3H7ClN2 (±0.16 kcal/mol)

- NC[C@H]1N[C@H]1Cl: 0.9
- NC[C@H]1N[C@@H]1Cl: 0.0

C14H13NS (±0.3 kcal/mol)

- CSc1cccc(/C=C\c2ccncc2)c1: 1.9
- CSc1cccc(/C=C/c2ccncc2)c1: 0.0

C10H21N (±0.5 kcal/mol)

- CN(C)CCCCCC1CC1: 38.8
- CC(C)(C)[C@H](CN)CC1CC1: 27.4
- CN(C)C/C=C/CC(C)(C)C: 25.8
- CC(C)C[C@H](CN)C1CCC1: 24.4
- CC(C)(C)C[C@H](N)CC1CC1: 23.7
- CC/C=C/N(C)CC(C)(C)C: 22.1
- C/N=C(\CC(C)C)C(C)(C)C: 13.8
- C/N=C(\CC(C)(C)C)C(C)C: 12.4
- CC(C)C/N=C/CC(C)(C)C: 10.6
- CC(C)C/C=N/CC(C)(C)C: 9.7
- CC(C)(C)CC(=N)C(C)(C)C: 5.7
- CC(C)(C)[C@H]1CCCC[C@H]1N: 0.0

C6H8O (±0.3 kcal/mol)

- C=CC1=C[C@H]1OC: 59.9
- C=CC=C=COC: 44.2
- C#C[C@H]1CCCO1: 32.8
- C#CCCC(=C)O: 32.0
- C#CC(=O)CCC: 25.1
- CC(=O)[C@H]1C=CC1: 17.8
- OC1C=CCC=C1: 3.8
- O=C[C@H]1C=CCC1: 0.0